## Calculated heats of reaction (isolated molecules, 298.15 K, from a machine-learned potential, ±0.02 eV)

reaction: type; ΔH (eV)
Nc1cccnc1O + nitric acid (O[N+](=O)[O-]) -> Nc1ccc([N+](=O)[O-])nc1O + water (O): nitration of the aromatic ring with nitric acid; -1.314
Nc1cccnc1O + chlorine (ClCl) -> Nc1ccc(Cl)nc1O + hydrogen chloride (Cl): chlorination of the aromatic ring; -1.298
CC#CCC(=O)OOC + hydrogen ([H][H]) -> CC#CCC(=O)O + methanol (CO): reduction of the peroxide with hydrogen; -3.208
CC#CCC(=O)OOC + methane (C) -> propyne (C#CC) + CCC(=O)OOC: exchange of groups with methane; 0.113
COCBr + chlorine (ClCl) -> ClCOCBr + hydrogen chloride (Cl): chlorination of a saturated carbon; -1.328
COCBr + ammonia (N) -> COCN + hydrogen bromide (Br): exchange of bromine for amino; 0.065
CN(C)C(O)CC=O -> CN(C)C(=O)CC=O + hydrogen ([H][H]): loss of hydrogen from the alcohol; 0.143
CN(C)C(O)CC=O + methane (C) -> CC(O)N(C)C + acetaldehyde (CC=O): exchange of groups with methane; 0.144